**Computed enthalpies of homolysis (isolated molecules, 298.15 K, from a machine-learned potential, ±2 kJ/mol)**

N#Cc1cccc(S(=O)(=O)NCCO)c1

bond	radicals formed	enthalpy of homolysis (kJ/mol)
C-C	[C]#N + O=S(=O)(NCCO)c1c[c]ccc1	553
C-S	N#Cc1c[c]ccc1 + O=[S](=O)NCCO	351
N-S	N#Cc1cccc([S](=O)=O)c1 + [NH]CCO	314
C-N	N#Cc1cccc(S([NH])(=O)=O)c1 + [CH2]CO	385
C-C	[CH2]NS(=O)(=O)c1cccc(C#N)c1 + [CH2]O	351
C-O	[CH2]CNS(=O)(=O)c1cccc(C#N)c1 + hydroxyl radical, [OH]	402
C-H	N#Cc1[c]ccc(S(=O)(=O)NCCO)c1 + hydrogen atom, [H]	480
C-H	N#Cc1c[c]cc(S(=O)(=O)NCCO)c1 + hydrogen atom, [H]	475
C-H	N#Cc1cc[c]c(S(=O)(=O)NCCO)c1 + hydrogen atom, [H]	479
N-H	N#Cc1cccc(S(=O)(=O)[N]CCO)c1 + hydrogen atom, [H]	424
C-H	N#Cc1cccc(S(=O)(=O)N[CH]CO)c1 + hydrogen atom, [H]	396
C-H	N#Cc1cccc(S(=O)(=O)NC[CH]O)c1 + hydrogen atom, [H]	391
O-H	N#Cc1cccc(S(=O)(=O)NCC[O])c1 + hydrogen atom, [H]	444
C-H	N#Cc1[c]c(S(=O)(=O)NCCO)ccc1 + hydrogen atom, [H]	485

Oc1cnc(Cc2ccccc2)cn1

bond	radicals formed	enthalpy of homolysis (kJ/mol)
C-O	hydroxyl radical, [OH] + [c]1cnc(Cc2ccccc2)cn1	477
C-C	Oc1cn[c]cn1 + benzyl radical, [CH2]c1ccccc1	373
C-C	[CH2]c1cnc(O)cn1 + phenyl radical, [c]1ccccc1	382
O-H	[O]c1cnc(Cc2ccccc2)cn1 + hydrogen atom, [H]	394
C-H	Oc1[c]nc(Cc2ccccc2)cn1 + hydrogen atom, [H]	451
C-H	Oc1cnc([CH]c2ccccc2)cn1 + hydrogen atom, [H]	350
C-H	Oc1cnc(Cc2[c]cccc2)cn1 + hydrogen atom, [H]	470
C-H	Oc1cnc(Cc2c[c]ccc2)cn1 + hydrogen atom, [H]	471
C-H	Oc1cnc(Cc2cc[c]cc2)cn1 + hydrogen atom, [H]	472
C-H	Oc1cnc(Cc2ccccc2)[c]n1 + hydrogen atom, [H]	453

C#CCC(C)C=O

bond	radicals formed	enthalpy of homolysis (kJ/mol)
C-C	[C]#C + [CH2]C(C)C=O	522
C-C	C#C[CH2] + C[CH]C=O	282
C-C	C#CC[CH]C=O + methyl radical, [CH3]	338
C-C	C#CC[CH]C + formyl radical, [CH]=O	344
C-H	[C]#CCC(C)C=O + hydrogen atom, [H]	559
C-H	C#C[CH]C(C)C=O + hydrogen atom, [H]	371
C-H	C#CC[C](C)C=O + hydrogen atom, [H]	366
C-H	C#CCC([CH2])C=O + hydrogen atom, [H]	424
C-H	C#CCC(C)[C]=O + hydrogen atom, [H]	371